Reaction energies, computed (isolated molecules, 298.15 K, ±0.03 eV)

reaction,heat of reaction (eV)
COC(=O)c1ccc(OC(C)=O)cc1C + O = CC(=O)Oc1ccc(C(=O)O)c(C)c1 + CO,0.208
COC(=O)c1ccc(OC(C)=O)cc1C + ClCl = COC(=O)c1ccc(OC(C)=O)c(Cl)c1C + Cl,-1.167
COC(=O)c1ccc(OC(C)=O)cc1C + ClCl = COC(=O)c1c(C)cc(OC(C)=O)cc1Cl + Cl,-1.083
COC(=O)c1ccc(OC(C)=O)cc1C + O[N+](=O)[O-] = COC(=O)c1c(C)cc(OC(C)=O)cc1[N+](=O)[O-] + O,-1.075
CC(=O)Oc1cccc(C=CCC=O)c1 + O[N+](=O)[O-] = CC(=O)Oc1cccc(C=CCC=O)c1[N+](=O)[O-] + O,-1.082
CC(=O)Oc1cccc(C=CCC=O)c1 + C = CC=Cc1cccc(OC(C)=O)c1 + CC=O,0.051
CC(=O)Oc1cccc(C=CCC=O)c1 + O = CC(=O)O + O=CCC=Cc1cccc(O)c1,-0.107
CC(=O)Oc1cccc(C=CCC=O)c1 + CO = COC(O)CC=Cc1cccc(OC(C)=O)c1,-0.602
C=CC(OC(=O)CCCO)C1CC1 + ClCl = C=CC(OC(=O)CCCO)C1(Cl)CC1 + Cl,-1.198
C=CC(OC(=O)CCCO)C1CC1 + [H][H] = CCC(OC(=O)CCCO)C1CC1,-1.349
C=CC(OC(=O)CCCO)C1CC1 + O = C=CC(O)C1CC1 + O=C(O)CCCO,0.167
C=CC(OC(=O)CCCO)C1CC1 + C=CC=C = O=C(CCCO)OC(C1CC=CCC1)C1CC1,-1.736
OCC1CCSCC1 + OO = O=S1CCC(CO)CC1 + O,-2.301
OCC1CCSCC1 + ClCl = OCC1CCSCC1Cl + Cl,-1.375
OCC1CCSCC1 = O=CC1CCSCC1 + [H][H],0.748
OCC1CCSCC1 + ClCl = OC(Cl)C1CCSCC1 + Cl,-1.487
CCCSCOC + ClCl = COCSCC(C)Cl + Cl,-1.373
CCCSCOC + ClCl = CCC(Cl)SCOC + Cl,-1.320
CCCSCOC + OO = CCCS(=O)COC + O,-2.112
CCCSCOC + C = CCC + COCSC,0.145
CCc1ncccc1N(C)C + O[N+](=O)[O-] = CCc1nc([N+](=O)[O-])ccc1N(C)C + O,-1.334
CCc1ncccc1N(C)C + ClCl = CN(C)c1cccnc1CCCl + Cl,-1.275
CCc1ncccc1N(C)C + ClCl = CCc1ncc(Cl)cc1N(C)C + Cl,-1.263
CCc1ncccc1N(C)C + ClCl = CC(Cl)c1ncccc1N(C)C + Cl,-1.321